## Reaction enthalpies from bond strengths (computed, gas phase, 298.15 K, bond dissociation enthalpies in kJ/mol, machine-learned potential, ±2 kJ/mol)

C#CCC=Cc1ccccc1 + hydrogen ([H][H]) -> allylacetylene (C#CCC=C) + benzene (c1ccccc1); broken C-C in C#CCC=Cc1ccccc1 490.6, H-H in hydrogen ([H][H]) 435.4; formed C-H in allylacetylene (C#CCC=C) 468.9, C-H in benzene (c1ccccc1) 471.0; ΔH 926.0 - 939.9 = -13.9 kJ/mol

C(=CC1CO1)CC1CC1 + bromine (BrBr) -> bromooxirane (BrC1CO1) + BrC=CCC1CC1; broken C-C in C(=CC1CO1)CC1CC1 453.2, Br-Br in bromine (BrBr) 192.5; formed C-Br in bromooxirane (BrC1CO1) 310.6, C-Br in BrC=CCC1CC1 338.7; ΔH 645.7 - 649.3 = -3.6 kJ/mol

C=C(C)C=CCCl + methane (C) -> C=C(C)C=C(C)CCl + hydrogen ([H][H]); broken C-H in C=C(C)C=CCCl 455.3, C-H in methane (C) 438.0; formed C-C in C=C(C)C=C(C)CCl 406.4, H-H in hydrogen ([H][H]) 435.4; ΔH 893.3 - 841.8 = 51.5 kJ/mol

C=C(C)CC=CC(=O)OC + hydrogen peroxide (OO) -> C=C(C)CC(O)=CC(=O)OC + water (O); broken C-H in C=C(C)CC=CC(=O)OC 454.3, O-O in hydrogen peroxide (OO) 209.5; formed C-O in C=C(C)CC(O)=CC(=O)OC 497.9, H-O in water (O) 496.4; ΔH 663.8 - 994.3 = -330.5 kJ/mol